**Calculated conformers (gas phase, atoms numbered as in the SMILES, hydrogens last, machine-learned potential, ±0.4 kJ/mol)**

CC(=O)c1ccncc1N[C@@]1(N)CCSC1:

conformer  shape                                                                                                           ΔE (kJ/mol)
1          C1-C2-C4-C5 2°; C8-C9-N10-C11 -30°; C9-N10-C11-N12 74°; N10-C11-N12-H24 54°; hydrogen bond N10-H···O3 1.82 Å    0.0
2          C1-C2-C4-C5 0°; C8-C9-N10-C11 23°; C9-N10-C11-N12 -70°; N10-C11-N12-H24 -176°; hydrogen bond N10-H···O3 1.84 Å  0.1
3          C1-C2-C4-C5 0°; C8-C9-N10-C11 -20°; C9-N10-C11-N12 68°; N10-C11-N12-H24 66°; hydrogen bond N10-H···O3 1.83 Å    0.4
4          C1-C2-C4-C5 1°; C8-C9-N10-C11 19°; C9-N10-C11-N12 -68°; N10-C11-N12-H24 -50°; hydrogen bond N10-H···O3 1.83 Å   2.1
5          C1-C2-C4-C5 1°; C8-C9-N10-C11 3°; C9-N10-C11-N12 -64°; N10-C11-N12-H24 -52°; hydrogen bond N10-H···O3 1.83 Å    6.0

CC(=O)c1ccnnc1:

conformer  shape              ΔE (kJ/mol)
1          C1-C2-C4-C5 -179°  0.0
2          C1-C2-C4-C5 -1°    2.3

CC(=O)c1ccnnc1C(C)C:

conformer  shape                                   ΔE (kJ/mol)
1          C1-C2-C4-C5 -31°; N8-C9-C10-C11 42°     0.0
2          C1-C2-C4-C5 41°; N8-C9-C10-C11 -45°     0.4
3          C1-C2-C4-C5 -35°; N8-C9-C10-C11 -20°    2.9
4          C1-C2-C4-C5 134°; N8-C9-C10-C11 59°     3.8
5          C1-C2-C4-C5 -138°; N8-C9-C10-C11 -108°  5.5

CC(=O)c1ccnnc1Sc1ccc(N)cn1:

conformer  shape                                                                                ΔE (kJ/mol)
1          C1-C2-C4-C5 144°; N8-C9-S10-C11 123°; C9-S10-C11-C12 -157°; C13-C14-N15-H25 -161°    0.0
2          C1-C2-C4-C5 -142°; N8-C9-S10-C11 -131°; C9-S10-C11-C12 -179°; C13-C14-N15-H25 -160°  0.6
3          C1-C2-C4-C5 141°; N8-C9-S10-C11 136°; C9-S10-C11-C12 168°; C13-C14-N15-H25 -159°     0.8
4          C1-C2-C4-C5 -149°; N8-C9-S10-C11 7°; C9-S10-C11-C12 -89°; C13-C14-N15-H25 160°       3.2
5          C1-C2-C4-C5 -133°; N8-C9-S10-C11 59°; C9-S10-C11-C12 -127°; C13-C14-N15-H25 158°     3.3

CC(=O)c1ccnnn1:

conformer  shape             ΔE (kJ/mol)
1          C1-C2-C4-C5 180°  0.0
2          C1-C2-C4-C5 0°    27.8

CC(=O)c1ccsc1C(=O)NC1CC1:

conformer  shape                                                                                                        ΔE (kJ/mol)
1          C1-C2-C4-C5 3°; S7-C8-C9-O10 0°; C8-C9-N11-C12 -178°; C9-N11-C12-C13 -83°; hydrogen bond N11-H···O3 1.75 Å   0.0
2          C1-C2-C4-C5 -1°; S7-C8-C9-O10 0°; C8-C9-N11-C12 -180°; C9-N11-C12-C13 -37°; hydrogen bond N11-H···O3 1.73 Å  6.9
3          C1-C2-C4-C5 160°; S7-C8-C9-O10 135°; C8-C9-N11-C12 178°; C9-N11-C12-C13 -72°                                 18.3
4          C1-C2-C4-C5 165°; S7-C8-C9-O10 128°; C8-C9-N11-C12 174°; C9-N11-C12-C13 144°                                 19.5
5          C1-C2-C4-C5 -2°; S7-C8-C9-O10 70°; C8-C9-N11-C12 -18°; C9-N11-C12-C13 144°                                   23.5